Electron affinities of radicals, calculated (isolated molecules, 298.15 K, from a machine-learned potential, ±0.5 kcal/mol)

radical: anion, electron affinity (kcal/mol)
CN(C)C(C)([O])O: CN(C)C(C)([O-])O, 60.3
CN(C)C(O)(O)C[O]: CN(C)C(O)(O)C[O-], 62.1
CN(C)C([O])(O)CP(C)C: CN(C)C([O-])(O)CP(C)C, 64.5
CN(C)C([O])(O)CC1CO1: CN(C)C([O-])(O)CC1CO1, 64.9
CN(C)C([O])(O)CO: CN(C)C([O-])(O)CO, 69.8